Reaction enthalpies from bond strengths (calculated, isolated molecules, 298.15 K, bond dissociation enthalpies in kJ/mol, from a machine-learned potential, ±2 kJ/mol)

CC(=O)c1csc(C2CC2)n1 + hydrogen, [H][H] -> CC(=O)c1cscn1 + cyclopropane, C1CC1; broken C-C in CC(=O)c1csc(C2CC2)n1 482.3, H-H in hydrogen, [H][H] 435.4; formed C-H in CC(=O)c1cscn1 468.2, C-H in cyclopropane, C1CC1 454.7; ΔH 917.7 - 922.9 = -5.2 kJ/mol

CC(=O)c1csc(CN)n1 + hydrogen sulfide, S -> CC(=O)c1csc(S)n1 + methylamine, CN; broken C-C in CC(=O)c1csc(CN)n1 404.9, S-H in hydrogen sulfide, S 380.5; formed C-S in CC(=O)c1csc(S)n1 363.6, C-H in methylamine, CN 387.8; ΔH 785.4 - 751.4 = 34.0 kJ/mol